A relaxed molecule: calculated positions (Å); atoms in the order of the SMILES, hydrogens last

atom x y z
C1 -3.364 3.062 -1.715
C2 -1.866 2.867 -1.477
C3 -1.073 3.229 -2.732
C4 -1.591 1.450 -1.086
C5 -1.132 1.060 0.105
C6 -0.897 -0.369 0.387
O7 -1.045 -1.278 -0.395
O8 -0.490 -0.537 1.660
C9 -0.174 -1.894 2.039
C10 1.246 -2.236 1.701
C11 2.272 -1.893 2.581
C12 3.597 -2.176 2.278
C13 3.873 -2.811 1.080
F14 5.152 -3.092 0.780
C15 2.883 -3.168 0.184
C16 1.563 -2.874 0.502
H17 -3.937 2.841 -0.816
H18 -3.713 2.401 -2.510
H19 -3.570 4.088 -2.015
H20 -1.552 3.518 -0.658
H21 -0.002 3.112 -2.573
H22 -1.269 4.261 -3.022
H23 -1.365 2.585 -3.563
H24 -1.788 0.683 -1.830
H25 -0.915 1.763 0.897
H26 -0.872 -2.568 1.549
H27 -0.332 -1.914 3.114
H28 2.032 -1.400 3.514
H29 4.403 -1.920 2.949
H30 3.150 -3.664 -0.738
H31 0.771 -3.126 -0.188

Bonds of each atom but hydrogen, with their lengths:
C1: C2 1.529, H17 1.089, H18 1.091, H19 1.089
C2: C1 1.529, C3 1.528, C4 1.495, H20 1.092
C3: C2 1.528, H21 1.089, H22 1.090, H23 1.091
C4: C2 1.495, C5 1.335, H24 1.087
C5: C4 1.335, C6 1.475, H25 1.081
C6: C5 1.475, O7 1.208, O8 1.347
O7: C6 1.208
O8: C6 1.347, C9 1.444
C9: O8 1.444, C10 1.499, H26 1.087, H27 1.087
C10: C9 1.499, C11 1.395, C16 1.395
C11: C10 1.395, C12 1.388, H28 1.082
C12: C11 1.388, C13 1.384, H29 1.080
C13: C12 1.384, F14 1.343, C15 1.382
F14: C13 1.343
C15: C13 1.382, C16 1.389, H30 1.080
C16: C10 1.395, C15 1.389, H31 1.080

Double bonds: C4=C5, C6=O7
Aromatic bonds: C10:C11, C10:C16, C11:C12, C12:C13, C13:C15, C15:C16

C4=C5 E: C2 and C6 on opposite sides

SMILES: CC(C)/C=C/C(=O)OCc1ccc(F)cc1